Computed tautomers (gas phase, 298.15 K, ±2 kJ/mol)

tautomer A,tautomer B,ΔH (A to B) (kJ/mol),ΔG (A to B) (kJ/mol)
CC(C)C(=N)C(O)OCN,CC(C)C(N)C(=O)OCN,-79,-80
CC(C)=C(N)C(O)OCN,CC(C)C(N)C(=O)OCN,-108,-103
CC(C)C(N)=C(O)OCN,CC(C)C(N)C(=O)OCN,-113,-110
CC(C)C(=N)C(O)OCN(C)C,CC(C)C(N)C(=O)OCN(C)C,-81,-81
CC(C)C(N)=C(O)OCN(C)C,CC(C)C(N)C(=O)OCN(C)C,-110,-112
CC(C)=C(N)C(O)OCN(C)C,CC(C)C(N)C(=O)OCN(C)C,-97,-96
CC(C)=C(N)C(O)OC[N+](=O)[O-],CC(C)C(N)C(=O)OC[N+](=O)[O-],-81,-79
CC(C)C(N)=C(O)OC[N+](=O)[O-],CC(C)C(N)C(=O)OC[N+](=O)[O-],-99,-98
CC(C)=C(N)C(O)OC=[N+]([O-])O,CC(C)C(N)C(=O)OC[N+](=O)[O-],-137,-134
CC(C)C(N)C(=O)OC=[N+]([O-])O,CC(C)C(N)C(=O)OC[N+](=O)[O-],-72,-68
CC(C)COC(O)=C(N)Br,CC(C)COC(=O)C(N)Br,-115,-113
CC(C)COC(O)C(=N)Br,CC(C)COC(=O)C(N)Br,-107,-105